# Calculated bond lengths and angles of C=Cc1cocc1-c1ccccc1 (isolated molecules, atoms numbered as in the SMILES, hydrogens last)

| bond | length (Å) |
| --- | --- |
| C1=C2 | 1.336 |
| C2-C3 | 1.461 |
| C3:C4 | 1.360 |
| C4:O5 | 1.357 |
| O5:C6 | 1.358 |
| C6:C7 | 1.359 |
| C7-C8 | 1.467 |
| C8:C9 | 1.398 |
| C9:C10 | 1.389 |
| C10:C11 | 1.391 |
| C11:C12 | 1.390 |
| C12:C13 | 1.390 |
| C7:C3 | 1.446 |
| C13:C8 | 1.398 |
| C1-H14 | 1.082 |
| C1-H15 | 1.080 |
| C2-H16 | 1.084 |
| C4-H17 | 1.074 |
| C6-H18 | 1.075 |
| C9-H19 | 1.082 |
| C10-H20 | 1.081 |
| C11-H21 | 1.081 |
| C12-H22 | 1.081 |
| C13-H23 | 1.081 |

| angle | value (degrees) |
| --- | --- |
| C1-C2-C3 | 124.4 |
| C2-C3-C4 | 127.0 |
| C2-C3-C7 | 127.4 |
| C4-C3-C7 | 105.5 |
| C3-C4-O5 | 111.2 |
| C4-O5-C6 | 106.5 |
| O5-C6-C7 | 111.1 |
| C6-C7-C8 | 126.6 |
| C6-C7-C3 | 105.6 |
| C8-C7-C3 | 127.8 |
| C7-C8-C9 | 120.5 |
| C7-C8-C13 | 120.7 |
| C9-C8-C13 | 118.7 |
| C8-C9-C10 | 120.7 |